Conformers (calculated, isolated molecules, atoms numbered as in the SMILES, hydrogens last, ±0.1 kcal/mol):

O=C[C@H]1C[C@](Br)(CCO)C[C@H]1F

conformer: shape | relative energy (kcal/mol)
1: O1-C2-C3-C4 123°; C4-C5-C7-C8 179°; C5-C7-C8-O9 67°; C7-C8-O9-H21 -179° | 0.00
2: O1-C2-C3-C4 14°; C4-C5-C7-C8 -50°; C5-C7-C8-O9 -65°; C7-C8-O9-H21 -166° | 0.15
3: O1-C2-C3-C4 132°; C4-C5-C7-C8 63°; C5-C7-C8-O9 -66°; C7-C8-O9-H21 176° | 0.18
4: O1-C2-C3-C4 17°; C4-C5-C7-C8 59°; C5-C7-C8-O9 -175°; C7-C8-O9-H21 -173° | 0.56
5: O1-C2-C3-C4 17°; C4-C5-C7-C8 56°; C5-C7-C8-O9 -177°; C7-C8-O9-H21 -73° | 0.81

O=C[C@H]1C[C@](Br)(CCO)C[C@@H]1F

1: O1-C2-C3-C4 26°; C4-C5-C7-C8 180°; C5-C7-C8-O9 67°; C7-C8-O9-H21 -177° | 0.00
2: O1-C2-C3-C4 -150°; C4-C5-C7-C8 -179°; C5-C7-C8-O9 68°; C7-C8-O9-H21 -178° | 0.23
3: O1-C2-C3-C4 -132°; C4-C5-C7-C8 63°; C5-C7-C8-O9 -63°; C7-C8-O9-H21 177° | 0.57
4: O1-C2-C3-C4 -111°; C4-C5-C7-C8 56°; C5-C7-C8-O9 -78°; C7-C8-O9-H21 -179° | 0.57
5: O1-C2-C3-C4 2°; C4-C5-C7-C8 53°; C5-C7-C8-O9 -80°; C7-C8-O9-H21 179° | 0.93